Vibrations of Nc1ccc(CC(=O)/C=C/c2ccco2)cc1, C14H13NO2 (calculated, isolated molecules, harmonic)

Frequencies (harmonic, cm-1): 16, 25, 29, 69, 85, 93, 139, 175, 234, 271, 277, 300, 335, 370, 399, 416, 454, 491, 518, 580, 604, 625, 650, 652, 692, 729, 755, 772, 793, 822, 830, 847, 854, 878, 886, 899, 910, 946, 952, 954, 974, 1004, 1034, 1034, 1088, 1106, 1123, 1145, 1190, 1200, 1209, 1226, 1238, 1296, 1301, 1306, 1313, 1331, 1345, 1360, 1428, 1470, 1474, 1525, 1558, 1601, 1633, 1657, 1670, 1675, 1743, 3046, 3114, 3165, 3167, 3179, 3181, 3184, 3190, 3260, 3270, 3292, 3567, 3670
Zero-point energy: 627.2 kJ/mol
Entropy at 298.15 K (vibrations below 60 cm^-1 counted as 60): 521.3 J/(mol K)
Rotational constants (GHz): 0.704, 0.235, 0.195